**Acidities (calculated, gas phase, 298.15 K, ±0.5 kcal/mol)**

O=CCOCC=O:

ion formed: atom, deprotonation enthalpy (kcal/mol)
O=C[CH-]OCC=O: C, 350.7

OCCC1OCCO1:

[O-]CCC1OCCO1: O, 374.3

C=Cc1csc(S)n1:

C=Cc1csc([S-])n1: S, 328.1

FC(F)Nc1cnns1:

FC(F)[N-]c1cnns1: N, 327.8

C#CCCC(=O)F:

C#CC[CH-]C(=O)F: C, 356.2
[C-]#CCCC(=O)F: C, 372.9